**Computed geometry (isolated molecules, Å, at the energy minimum)**

**O=S(=O)(Nc1nnc2nnccc2n1)[C@@H]1CC[C@H]2[C@@H]1CS[C@@H]2Cl, C12H13ClN6O2S2**

36
O=S(=O)(Nc1nnc2nnccc2n1)[C@@H]1CC[C@H]2[C@@H]1CS[C@@H]2Cl
O -2.2906 -0.1321 2.3348
S -1.9281 0.0544 0.9675
O -2.9146 0.0569 -0.0570
N -1.1362 1.5253 0.9914
C -0.7876 2.2531 -0.1188
N -0.6407 3.6020 0.1708
N -0.3170 4.4036 -0.7755
C -0.1428 3.8846 -2.0324
N 0.1710 4.7970 -2.9864
N 0.3670 4.3870 -4.2025
C 0.2607 3.0574 -4.4975
C -0.0514 2.0836 -3.5864
C -0.2739 2.5120 -2.2707
N -0.5949 1.6593 -1.2640
C -0.6530 -1.0730 0.4887
C -1.1398 -2.5358 0.5773
C 0.1384 -3.3522 0.8873
C 1.2979 -2.3429 0.8336
C 0.6531 -1.0275 1.2818
C 0.5015 -1.1221 2.8046
S 1.8916 -2.1316 3.4218
C 2.4406 -2.6388 1.7863
Cl 3.9194 -1.7525 1.2474
H -1.2842 2.0557 1.8387
H 0.4452 2.8241 -5.5356
H -0.1332 1.0400 -3.8521
H -0.4493 -0.7921 -0.5453
H -1.6160 -2.8341 -0.3526
H -1.8757 -2.6495 1.3716
H 0.0762 -3.7878 1.8843
H 0.2868 -4.1663 0.1815
H 1.6819 -2.2579 -0.1832
H 1.2651 -0.1670 1.0165
H -0.4294 -1.6036 3.0912
H 0.5335 -0.1438 3.2764
H 2.7283 -3.6854 1.8063

Rotational constants (GHz): 0.338, 0.123, 0.107

**O=S(=O)(Nc1nnc2nnccc2n1)[C@@H]1CC[C@H]2[C@@H]1CS[C@H]2Cl, C12H13ClN6O2S2**

36
O=S(=O)(Nc1nnc2nnccc2n1)[C@@H]1CC[C@H]2[C@@H]1CS[C@H]2Cl
O 1.4397 1.7254 0.2683
S 0.1003 1.5260 -0.1729
O -0.7405 2.6331 -0.4954
N 0.1156 0.6508 -1.6066
C 1.0726 -0.2839 -1.9350
N 1.5097 -1.0492 -0.8706
N 2.3805 -1.9695 -1.0852
C 2.8224 -2.1547 -2.3659
N 3.7363 -3.1488 -2.5171
N 4.1977 -3.3961 -3.7035
C 3.7620 -2.6623 -4.7724
C 2.8409 -1.6533 -4.6955
C 2.3319 -1.3729 -3.4185
N 1.4227 -0.3945 -3.1890
C -0.7037 0.4266 0.9527
C -2.1832 0.1869 0.6765
C -2.6159 -0.5153 1.9641
C -1.8640 0.2188 3.0883
C -0.6293 0.9011 2.4197
C -0.7321 2.4096 2.6630
S -1.4545 2.5502 4.3137
C -2.6458 1.2897 3.8743
Cl -4.0230 1.9923 2.9331
H -0.2210 1.2067 -2.3815
H 4.2130 -2.9491 -5.7106
H 2.5151 -1.0904 -5.5577
H -0.1341 -0.4982 0.8488
H -2.3527 -0.4087 -0.2184
H -2.6993 1.1404 0.5658
H -3.6936 -0.5096 2.1054
H -2.2843 -1.5541 1.9372
H -1.5209 -0.4900 3.8408
H 0.2940 0.5495 2.8743
H 0.2369 2.9017 2.6464
H -1.3914 2.9026 1.9504
H -3.1019 0.8890 4.7732

Rotational constants (GHz): 0.662, 0.088, 0.087

**CCN1CC[C@@H](SC)CC1=O, C8H15NOS**

26
CCN1CC[C@@H](SC)CC1=O
C 0.4931 1.3012 -3.1073
C -0.6476 1.6408 -2.1604
N -0.5299 0.9639 -0.8759
C 0.3678 1.5678 0.0980
C 0.2208 0.9642 1.4811
C 0.3135 -0.5477 1.3834
S 0.3053 -1.2431 3.0541
C 0.5395 -2.9864 2.6680
C -0.8403 -1.0425 0.5274
C -1.0071 -0.3094 -0.7914
O -1.5982 -0.8413 -1.7196
H 1.4584 1.5734 -2.6807
H 0.4918 0.2338 -3.3198
H 0.3780 1.8395 -4.0472
H -1.5954 1.3428 -2.5997
H -0.6790 2.7126 -1.9609
H 1.4063 1.4628 -0.2353
H 0.1484 2.6361 0.1329
H -0.7463 1.2365 1.9095
H 1.0004 1.3649 2.1291
H 1.2668 -0.8183 0.9190
H 1.4456 -3.1299 2.0825
H 0.6473 -3.5062 3.6166
H -0.3157 -3.3974 2.1380
H -1.7741 -0.9214 1.0822
H -0.7494 -2.0967 0.2763

Rotational constants (GHz): 2.033, 0.511, 0.449

**C=CC[Si](C)(C)c1ccc(C(F)F)cc1, C12H16F2Si**

31
C=CC[Si](C)(C)c1ccc(C(F)F)cc1
C -2.2501 -3.2159 0.2041
C -1.5250 -2.2435 0.7596
C -0.0657 -2.3330 1.0678
Si 0.9766 -1.3328 -0.1412
C 2.7659 -1.4124 0.3863
C 0.7627 -2.0083 -1.8645
C 0.3871 0.4465 -0.0808
C 0.5800 1.2189 1.0725
C 0.1240 2.5282 1.1557
C -0.5445 3.0966 0.0748
C -1.0016 4.5239 0.1419
F -2.1092 4.7092 -0.6224
F -1.3286 4.8623 1.4167
C -0.7457 2.3538 -1.0831
C -0.2852 1.0429 -1.1529
H -3.2969 -3.0751 -0.0217
H -1.8136 -4.1783 -0.0311
H -2.0043 -1.2941 0.9753
H 0.1354 -1.9569 2.0754
H 0.2686 -3.3736 1.0371
H 2.9062 -0.9871 1.3810
H 3.4020 -0.8587 -0.3051
H 3.1166 -2.4452 0.4143
H 1.1385 -3.0314 -1.9184
H 1.3108 -1.4131 -2.5962
H -0.2885 -2.0275 -2.1537
H 1.0917 0.7941 1.9281
H 0.2740 3.1037 2.0581
H -0.2496 5.2355 -0.1990
H -1.2719 2.7928 -1.9187
H -0.4597 0.4785 -2.0599

Rotational constants (GHz): 0.946, 0.249, 0.235

**C=C[C@@H]1NCC[C@@H]1O, C6H11NO**

19
C=C[C@@H]1NCC[C@@H]1O
C -1.8640 2.0262 -1.0716
C -0.6847 1.6154 -0.6070
C -0.4279 0.2213 -0.1488
N 0.0270 0.1644 1.2441
C 0.3722 -1.2455 1.4722
C 0.9550 -1.6988 0.1154
C 0.7590 -0.4895 -0.8093
O 1.9008 0.3471 -0.8231
H -2.7074 1.3510 -1.1370
H -2.0152 3.0430 -1.4034
H 0.1492 2.3029 -0.5478
H -1.3304 -0.3874 -0.3158
H -0.6733 0.5041 1.8882
H -0.5090 -1.8459 1.7212
H 1.0831 -1.3330 2.2909
H 0.4194 -2.5672 -0.2648
H 2.0116 -1.9489 0.1700
H 0.5649 -0.7645 -1.8426
H 1.9697 0.7052 0.0693

Rotational constants (GHz): 3.463, 1.605, 1.313

**C=C[C@@H]1NCC[C@H]1O, C6H11NO**

19
C=C[C@@H]1NCC[C@H]1O
C -0.6552 -1.5258 -2.3409
C -0.9042 -0.5280 -1.4924
C -0.2392 -0.3767 -0.1689
N -1.1687 -0.0334 0.8988
C -0.3153 0.3239 2.0372
C 0.8288 1.1220 1.3899
C 0.7167 0.8217 -0.1076
O 1.9937 0.5523 -0.6508
H -1.1326 -1.5765 -3.3086
H 0.0297 -2.3222 -2.0795
H -1.6025 0.2587 -1.7581
H 0.3588 -1.2750 0.0510
H -1.7961 -0.7966 1.1128
H 0.0873 -0.5621 2.5417
H -0.8781 0.9031 2.7657
H 0.7408 2.1877 1.5846
H 1.8031 0.7915 1.7437
H 0.2510 1.6616 -0.6306
H 1.8818 0.3739 -1.5880

Rotational constants (GHz): 3.106, 1.727, 1.207